**Tautomeric equilibria (calculated, gas phase, 298.15 K, from a machine-learned potential, ±0.02 eV)**

| tautomer A | tautomer B | ΔH (A to B) (eV) | ΔG (A to B) (eV) | B at equilibrium (%) |
| --- | --- | --- | --- | --- |
| NCc1ccc[nH]c1=N[N+](=O)[O-] | NCc1cccnc1N[N+](=O)[O-] | -0.055 | -0.075 | 95 |
| NCc1ncccc1C=C(O)O | NCc1ncccc1CC(=O)O | -0.770 | -0.768 | >99 |